**Computed acidities (gas phase, 298.15 K, machine-learned potential, ±0.5 kcal/mol)**

NCc1ccccc1C1CC1

ion formed	atom	deprotonation enthalpy (kcal/mol)
[NH-]Cc1ccccc1C1CC1	N	389.3

NCc1ccccc1Cc1ccccc1

ion formed	atom	deprotonation enthalpy (kcal/mol)
[NH-]Cc1ccccc1Cc1ccccc1	N	384.9

NCc1ccccc1F

ion formed	atom	deprotonation enthalpy (kcal/mol)
[NH-]Cc1ccccc1F	N	388.7

NCc1ccccc1[N+](=O)[O-]

ion formed	atom	deprotonation enthalpy (kcal/mol)
[NH-]Cc1ccccc1[N+](=O)[O-]	N	379.8

Nc1ccccc1C=O

ion formed	atom	deprotonation enthalpy (kcal/mol)
[NH-]c1ccccc1C=O	N	355.4

Nc1ccccc1Cl

ion formed	atom	deprotonation enthalpy (kcal/mol)
[NH-]c1ccccc1Cl	N	360.5